**Bonds broken and formed, computed (gas phase, 298.15 K, bond dissociation enthalpies in kJ/mol, ±2 kJ/mol)**

O=C(O)c1cnccc1F + C (methane) -> Cc1cnccc1F + O=CO (formic acid)
Broken: C-C in O=C(O)c1cnccc1F 439.6, C-H in C (methane) 438.0
Formed: C-C in Cc1cnccc1F 447.9, C-H in O=CO (formic acid) 411.6
ΔH = 877.6 - 859.5 = 18.1 kJ/mol